# Tautomers, computed (isolated molecules, 298.15 K, ±1.7 kJ/mol)

| tautomer A | tautomer B | ΔH (A to B) (kJ/mol) | ΔG (A to B) (kJ/mol) | B at equilibrium (%) |
| --- | --- | --- | --- | --- |
| C=CCNC(=O)CCN | C=CCN=C(O)CCN | 49.2 | 52.3 | <1 |
| C=CCNC(=O)CCN | C=CCNC(O)=CCN | 86.2 | 88.2 | <1 |
| O=CCC(=O)C1CCC1 | O=C(C=CO)C1CCC1 | -18.9 | -14.0 | >99 |
| O=CCC(=O)C1CCC1 | O=CCC(O)=C1CCC1 | 43.1 | 44.0 | <1 |
| O=CCC(=O)C1CCC1 | OC=CC(O)=C1CCC1 | 50.9 | 52.9 | <1 |
| O=CCC(=O)C1CCC1 | O=CC=C(O)C1CCC1 | -16.4 | -10.5 | 99 |
| CC(=O)OCC(=N)N | C=C(O)OCC(=N)N | 108.3 | 110.6 | <1 |